Conformers (calculated, gas phase, atoms numbered as in the SMILES, hydrogens last, ±0.4 kJ/mol)

CC(=O)N[C@@H]1CO[C@H](N)C1:

conformer: shape | relative energy (kJ/mol)
1: C1-C2-N4-C5 174°; C2-N4-C5-C6 -87°; O7-C8-N9-H19 52°; hydrogen bond N4-H···N9 2.21 Å | 0.0
2: C1-C2-N4-C5 173°; C2-N4-C5-C6 -84°; O7-C8-N9-H19 51°; hydrogen bond N4-H···N9 2.21 Å | 0.1
3: C1-C2-N4-C5 174°; C2-N4-C5-C6 -75°; O7-C8-N9-H19 -56° | 3.7
4: C1-C2-N4-C5 -176°; C2-N4-C5-C6 -158°; O7-C8-N9-H19 -58° | 7.8
5: C1-C2-N4-C5 -179°; C2-N4-C5-C6 -70°; O7-C8-N9-H19 -53° | 8.0

CC(=O)N[C@@H]1CO[C@@H](OC(C)=O)C1:

1: C1-C2-N4-C5 175°; C2-N4-C5-C6 -74°; O7-C8-O9-C10 -165°; C8-O9-C10-C11 179° | 0.0
2: C1-C2-N4-C5 -179°; C2-N4-C5-C6 -70°; O7-C8-O9-C10 -163°; C8-O9-C10-C11 178° | 0.9
3: C1-C2-N4-C5 -179°; C2-N4-C5-C6 -156°; O7-C8-O9-C10 -81°; C8-O9-C10-C11 178° | 3.5
4: C1-C2-N4-C5 -175°; C2-N4-C5-C6 -157°; O7-C8-O9-C10 -160°; C8-O9-C10-C11 178° | 4.1
5: C1-C2-N4-C5 -177°; C2-N4-C5-C6 -174°; O7-C8-O9-C10 61°; C8-O9-C10-C11 -178° | 4.9

CC(=O)N[C@@H]1CO[C@@H](OP(=O)(O)O)C1:

1: C1-C2-N4-C5 179°; C2-N4-C5-C6 61°; O7-C8-O9-P10 6°; C8-O9-P10-O11 68°; O9-P10-O12-H23 -125°; hydrogen bond O13-H···O7 2.10 Å | 0.0
2: C1-C2-N4-C5 -171°; C2-N4-C5-C6 -62°; O7-C8-O9-P10 46°; C8-O9-P10-O11 54°; O9-P10-O12-H23 46°; hydrogen bond O12-H···O7 2.04 Å | 7.2
3: C1-C2-N4-C5 -176°; C2-N4-C5-C6 -66°; O7-C8-O9-P10 -163°; C8-O9-P10-O11 -55°; O9-P10-O12-H23 105° | 11.0
4: C1-C2-N4-C5 -176°; C2-N4-C5-C6 -67°; O7-C8-O9-P10 -150°; C8-O9-P10-O11 34°; O9-P10-O12-H23 164° | 11.5
5: C1-C2-N4-C5 179°; C2-N4-C5-C6 65°; O7-C8-O9-P10 -63°; C8-O9-P10-O11 -171°; O9-P10-O12-H23 -27°; hydrogen bond O12-H···O7 1.88 Å | 12.5

CC(=O)N[C@@H]1CO[C@H](OP(=O)(O)O)C1:

1: C1-C2-N4-C5 179°; C2-N4-C5-C6 -74°; O7-C8-O9-P10 -47°; C8-O9-P10-O11 -59°; O9-P10-O12-H23 -42°; hydrogen bond N4-H···O11 1.89 Å; hydrogen bond O12-H···O7 1.97 Å | 0.0
2: C1-C2-N4-C5 177°; C2-N4-C5-C6 -73°; O7-C8-O9-P10 -47°; C8-O9-P10-O11 -57°; O9-P10-O12-H23 -68°; hydrogen bond N4-H···O11 1.89 Å; hydrogen bond O13-H···O7 1.99 Å | 2.6
3: C1-C2-N4-C5 178°; C2-N4-C5-C6 -77°; O7-C8-O9-P10 63°; C8-O9-P10-O11 180°; O9-P10-O12-H23 21°; hydrogen bond O12-H···O7 1.83 Å | 9.0
4: C1-C2-N4-C5 -173°; C2-N4-C5-C6 -136°; O7-C8-O9-P10 155°; C8-O9-P10-O11 -31°; O9-P10-O12-H23 92° | 22.3
5: C1-C2-N4-C5 12°; C2-N4-C5-C6 -166°; O7-C8-O9-P10 9°; C8-O9-P10-O11 -73°; O9-P10-O12-H23 118°; hydrogen bond N4-H···O11 2.00 Å; hydrogen bond O13-H···O7 2.24 Å | 23.6

CC(=O)N[C@@H]1CO[C@@H](S(C)(=O)=O)C1:

1: C1-C2-N4-C5 -177°; C2-N4-C5-C6 -171°; O7-C8-S9-C10 -57° | 0.0
2: C1-C2-N4-C5 178°; C2-N4-C5-C6 -74°; O7-C8-S9-C10 -55° | 1.6
3: C1-C2-N4-C5 179°; C2-N4-C5-C6 -76°; O7-C8-S9-C10 -56° | 1.7
4: C1-C2-N4-C5 179°; C2-N4-C5-C6 60°; O7-C8-S9-C10 -56° | 3.1
5: C1-C2-N4-C5 -173°; C2-N4-C5-C6 -60°; O7-C8-S9-C10 -52° | 6.6

CC(=O)N[C@@H]1CO[C@H](S(C)(=O)=O)C1:

1: C1-C2-N4-C5 174°; C2-N4-C5-C6 -77°; O7-C8-S9-C10 49°; hydrogen bond N4-H···O12 1.99 Å | 0.0
2: C1-C2-N4-C5 178°; C2-N4-C5-C6 -79°; O7-C8-S9-C10 50°; hydrogen bond N4-H···O12 1.99 Å | 0.0
3: C1-C2-N4-C5 -173°; C2-N4-C5-C6 -143°; O7-C8-S9-C10 57°; hydrogen bond N4-H···O12 2.09 Å | 3.1
4: C1-C2-N4-C5 176°; C2-N4-C5-C6 -82°; O7-C8-S9-C10 170°; hydrogen bond N4-H···O12 1.99 Å | 19.2